Conformers (calculated, gas phase, atoms numbered as in the SMILES, hydrogens last, ±0.1 kcal/mol):

Cc1ccccc1NS(=O)(=O)c1noc2nnnc(CN)c12

conformer,shape,relative energy (kcal/mol)
1,C6-C7-N8-S9 98°; C7-N8-S9-O10 35°; N8-S9-C12-N13 -13°; N18-C19-C20-N21 94°; C19-C20-N21-H33 68°; hydrogen bond N21-H···O10 2.27 Å,0.00
2,C6-C7-N8-S9 -51°; C7-N8-S9-O10 -176°; N8-S9-C12-N13 -12°; N18-C19-C20-N21 97°; C19-C20-N21-H33 90°; hydrogen bond N21-H···O11 2.21 Å,0.65
3,C6-C7-N8-S9 51°; C7-N8-S9-O10 175°; N8-S9-C12-N13 15°; N18-C19-C20-N21 -97°; C19-C20-N21-H33 151°; hydrogen bond N21-H···O11 2.19 Å,0.65
4,C6-C7-N8-S9 51°; C7-N8-S9-O10 -49°; N8-S9-C12-N13 14°; N18-C19-C20-N21 27°; C19-C20-N21-H33 -168°,0.80
5,C6-C7-N8-S9 -91°; C7-N8-S9-O10 175°; N8-S9-C12-N13 86°; N18-C19-C20-N21 104°; C19-C20-N21-H33 97°; hydrogen bond N21-H···O11 2.17 Å,1.38

NS(=O)(=O)[C@@H]1NCO[C@@H]1CN[C@H]1CC[C@@H]2CCC[C@H]2C1

conformer,shape,relative energy (kcal/mol)
1,H21-N1-S2-O3 -37°; N1-S2-C5-N6 172°; O8-C9-C10-N11 161°; C9-C10-N11-C12 158°; C10-N11-C12-C13 60°; N11 on C12 equatorial; C16 on C15 equatorial; C18 on C19 equatorial; hydrogen bond N1-H···N11 1.90 Å,0.00
2,H21-N1-S2-O3 118°; N1-S2-C5-N6 -71°; O8-C9-C10-N11 -60°; C9-C10-N11-C12 132°; C10-N11-C12-C13 -72°; N11 on C12 equatorial; C16 on C15 equatorial; C18 on C19 equatorial; hydrogen bond N6-H···N11 2.27 Å; hydrogen bond N11-H···O3 2.24 Å,2.82
3,H21-N1-S2-O3 32°; N1-S2-C5-N6 177°; O8-C9-C10-N11 166°; C9-C10-N11-C12 -110°; C10-N11-C12-C13 70°; N11 on C12 equatorial; C16 on C15 equatorial; C18 on C19 equatorial; hydrogen bond N1-H···N11 2.12 Å,3.31
4,H21-N1-S2-O3 49°; N1-S2-C5-N6 -159°; O8-C9-C10-N11 -175°; C9-C10-N11-C12 -60°; C10-N11-C12-C13 -179°; N11 on C12 equatorial; C16 on C15 equatorial; C18 on C19 equatorial; hydrogen bond N1-H···N11 2.02 Å,3.33
5,H21-N1-S2-O3 105°; N1-S2-C5-N6 57°; O8-C9-C10-N11 174°; C9-C10-N11-C12 -150°; C10-N11-C12-C13 -60°; N11 on C12 equatorial; C16 on C15 equatorial; C18 on C19 equatorial; hydrogen bond N1-H···N11 1.98 Å,3.84

NS(=O)(=O)[C@@H]1NCO[C@@H]1CN[C@H]1CC[C@H]2CCC[C@@H]2C1

conformer,shape,relative energy (kcal/mol)
1,H21-N1-S2-O3 35°; N1-S2-C5-N6 174°; O8-C9-C10-N11 165°; C9-C10-N11-C12 -110°; C10-N11-C12-C13 70°; N11 on C12 axial; C16 on C15 equatorial; C18 on C19 equatorial; hydrogen bond N1-H···N11 2.00 Å,0.00
2,H21-N1-S2-O3 175°; N1-S2-C5-N6 -67°; O8-C9-C10-N11 62°; C9-C10-N11-C12 -173°; C10-N11-C12-C13 169°; N11 on C12 axial; C16 on C15 equatorial; C18 on C19 equatorial,1.49
3,H21-N1-S2-O3 40°; N1-S2-C5-N6 -58°; O8-C9-C10-N11 172°; C9-C10-N11-C12 -108°; C10-N11-C12-C13 70°; N11 on C12 axial; C16 on C15 equatorial; C18 on C19 equatorial,2.14
4,H21-N1-S2-O3 -169°; N1-S2-C5-N6 -178°; O8-C9-C10-N11 171°; C9-C10-N11-C12 -135°; C10-N11-C12-C13 174°; N11 on C12 axial; C16 on C15 equatorial; C18 on C19 equatorial; hydrogen bond N1-H···N11 2.08 Å; hydrogen bond N11-H···O3 2.18 Å,2.15
5,H21-N1-S2-O3 -11°; N1-S2-C5-N6 -69°; O8-C9-C10-N11 71°; C9-C10-N11-C12 -60°; C10-N11-C12-C13 178°; N11 on C12 axial; C16 on C15 equatorial; C18 on C19 equatorial,4.78

C(=N/c1ccccc1)/c1ccc2nnccc2c1

conformer,shape,relative energy (kcal/mol)
1,C1-N2-C3-C4 -115°; N2-C1-C9-C10 -155°,0.00
2,C1-N2-C3-C4 61°; N2-C1-C9-C10 32°,0.02
3,C1-N2-C3-C4 120°; N2-C1-C9-C10 149°,0.05

O=S(=O)(c1onc2c1SCCCC2)[C@@H]1CC[C@@H](/C=N/O)CS1

conformer,shape,relative energy (kcal/mol)
1,O1-S2-C4-O5 22°; O1-S2-C14-C15 -56°; C16-C17-C18-N19 6°; C18-N19-O20-H38 180°; S2 on C14 equatorial; C18 on C17 equatorial,0.00
2,O1-S2-C4-O5 168°; O1-S2-C14-C15 66°; C16-C17-C18-N19 130°; C18-N19-O20-H38 179°,0.98
3,O1-S2-C4-O5 55°; O1-S2-C14-C15 -167°; C16-C17-C18-N19 -114°; C18-N19-O20-H38 180°,1.77
4,O1-S2-C4-O5 127°; O1-S2-C14-C15 -67°; C16-C17-C18-N19 124°; C18-N19-O20-H38 -179°,2.01
5,O1-S2-C4-O5 -14°; O1-S2-C14-C15 57°; C16-C17-C18-N19 -115°; C18-N19-O20-H38 179°,2.28

O=S(=O)(c1onc2c1SCCCC2)[C@@H]1CC[C@@H](/C=N\O)CS1

conformer,shape,relative energy (kcal/mol)
1,O1-S2-C4-O5 -163°; O1-S2-C14-C15 72°; C16-C17-C18-N19 -78°; C18-N19-O20-H38 -178°; S2 on C14 axial; C18 on C17 axial,0.00
2,O1-S2-C4-O5 0°; O1-S2-C14-C15 71°; C16-C17-C18-N19 -160°; C18-N19-O20-H38 178°; S2 on C14 axial; C18 on C17 axial,1.80
3,O1-S2-C4-O5 53°; O1-S2-C14-C15 -161°; C16-C17-C18-N19 -75°; C18-N19-O20-H38 -178°; S2 on C14 axial; C18 on C17 axial,2.58
4,O1-S2-C4-O5 -4°; O1-S2-C14-C15 69°; C16-C17-C18-N19 -160°; C18-N19-O20-H38 178°; S2 on C14 axial; C18 on C17 axial,4.89
5,O1-S2-C4-O5 -12°; O1-S2-C14-C15 47°; C16-C17-C18-N19 -159°; C18-N19-O20-H38 178°; S2 on C14 equatorial; C18 on C17 equatorial,6.16